Geometry (calculated, isolated molecules, Å, at the energy minimum):

38
C12H20N2O3S
C -3.668 1.242 1.182
C 0.661 -0.709 -1.574
C 2.488 -0.390 -0.187
H 4.366 -1.435 -0.116
H -0.771 -1.860 -2.673
H 2.138 -2.485 -0.102
N -0.375 -0.463 0.701
C -1.599 0.014 0.388
C -2.843 3.451 0.580
H -0.224 -2.279 -0.323
H 0.110 0.231 -1.646
H 3.449 -0.355 2.582
C 3.394 -1.143 1.834
S -1.346 2.610 1.193
H -1.975 0.629 2.410
H -2.556 4.114 -0.232
H 2.356 0.366 -2.100
C -2.180 0.986 1.401
H -4.110 1.574 2.123
C 0.285 -1.606 -2.735
N 2.146 -0.483 -1.593
O 2.000 -1.547 1.739
C -3.786 2.342 0.136
H -3.273 4.042 1.387
H 0.460 -1.075 -3.677
H 0.032 -0.280 1.603
H 4.494 0.222 0.502
C 1.737 -1.575 0.355
H 1.942 -2.535 -2.595
H -3.473 1.950 -0.830
C 0.338 -1.358 -0.182
C 3.846 -0.648 0.429
H 2.063 0.511 0.277
O -2.171 -0.288 -0.650
H 3.985 -1.993 2.172
H -4.807 2.713 0.050
O 1.024 -2.812 -2.695
H -4.161 0.325 0.864
SMILES: O=C(N[C@@H]1[C@@H]2OCC[C@H]2N[C@H]1CO)[C@@H]1CCCS1